Conformers (computed, isolated molecules, atoms numbered as in the SMILES, hydrogens last, from a machine-learned potential, ±0.004 eV)

CN(C)c1cncc2ccccc12:

{"conformer": "1", "shape": "C1-N2-C4-C5 19°", "delta_e_ev": 0.000}
{"conformer": "2", "shape": "C1-N2-C4-C5 113°", "delta_e_ev": 0.180}

CN(C)c1cncnc1C(=O)CCSc1cnncn1:

{"conformer": "1", "shape": "C1-N2-C4-C5 -11°; N8-C9-C10-O11 -173°; C9-C10-C12-C13 93°; C10-C12-C13-S14 -76°; C12-C13-S14-C15 83°", "delta_e_ev": 0.000}
{"conformer": "2", "shape": "C1-N2-C4-C5 -149°; N8-C9-C10-O11 -150°; C9-C10-C12-C13 -118°; C10-C12-C13-S14 57°; C12-C13-S14-C15 68°", "delta_e_ev": 0.017}
{"conformer": "3", "shape": "C1-N2-C4-C5 148°; N8-C9-C10-O11 148°; C9-C10-C12-C13 -179°; C10-C12-C13-S14 177°; C12-C13-S14-C15 -78°", "delta_e_ev": 0.033}
{"conformer": "4", "shape": "C1-N2-C4-C5 142°; N8-C9-C10-O11 159°; C9-C10-C12-C13 -177°; C10-C12-C13-S14 -178°; C12-C13-S14-C15 -180°", "delta_e_ev": 0.088}
{"conformer": "5", "shape": "C1-N2-C4-C5 -111°; N8-C9-C10-O11 84°; C9-C10-C12-C13 72°; C10-C12-C13-S14 -162°; C12-C13-S14-C15 78°", "delta_e_ev": 0.103}

CN(C)c1cncnc1N(C)C#Cc1coc(O)c1:

{"conformer": "1", "shape": "C1-N2-C4-C5 117°; N8-C9-N10-C11 -6°; O16-C17-O18-H32 -2°", "delta_e_ev": 0.000}
{"conformer": "2", "shape": "C1-N2-C4-C5 117°; N8-C9-N10-C11 -6°; O16-C17-O18-H32 -2°", "delta_e_ev": 0.012}
{"conformer": "3", "shape": "C1-N2-C4-C5 15°; N8-C9-N10-C11 6°; O16-C17-O18-H32 -180°", "delta_e_ev": 0.031}
{"conformer": "4", "shape": "C1-N2-C4-C5 117°; N8-C9-N10-C11 -6°; O16-C17-O18-H32 -179°", "delta_e_ev": 0.034}

CN(C)c1cncnc1P(C)C:

{"conformer": "1", "shape": "C1-N2-C4-C5 107°; N8-C9-P10-C11 11°", "delta_e_ev": 0.000}
{"conformer": "2", "shape": "C1-N2-C4-C5 -116°; N8-C9-P10-C11 -52°", "delta_e_ev": 0.076}

CN(C)c1cnnc(C#C[C@@](C)(CCN)[C@@](S)(NN)S(N)(=O)=O)c1:

{"conformer": "1", "shape": "C1-N2-C4-C5 171°; C10-C11-C13-C14 -34°; C11-C13-C14-N15 97°; C13-C14-N15-H39 -44°; C10-C11-C16-S17 72°; hydrogen bond N19-H···O22 2.07 Å; hydrogen bond N21-H···N7 2.06 Å", "delta_e_ev": 0.000}
{"conformer": "2", "shape": "C1-N2-C4-C5 169°; C10-C11-C13-C14 -67°; C11-C13-C14-N15 170°; C13-C14-N15-H39 -67°; C10-C11-C16-S17 -76°", "delta_e_ev": 0.159}
{"conformer": "3", "shape": "C1-N2-C4-C5 -13°; C10-C11-C13-C14 60°; C11-C13-C14-N15 -174°; C13-C14-N15-H39 -68°; C10-C11-C16-S17 -47°", "delta_e_ev": 0.193}
{"conformer": "4", "shape": "C1-N2-C4-C5 169°; C10-C11-C13-C14 -66°; C11-C13-C14-N15 -90°; C13-C14-N15-H39 57°; C10-C11-C16-S17 50°", "delta_e_ev": 0.237}
{"conformer": "5", "shape": "C1-N2-C4-C5 168°; C10-C11-C13-C14 56°; C11-C13-C14-N15 -166°; C13-C14-N15-H39 -170°; C10-C11-C16-S17 -46°", "delta_e_ev": 0.372}

CN(C)c1cnnc(C#C[C@@](C)(CCN)[C@](S)(NN)S(N)(=O)=O)c1:

{"conformer": "1", "shape": "C1-N2-C4-C5 -10°; C10-C11-C13-C14 -45°; C11-C13-C14-N15 -174°; C13-C14-N15-H39 180°; C10-C11-C16-S17 -168°; hydrogen bond N21-H···N7 2.08 Å", "delta_e_ev": 0.000}
{"conformer": "2", "shape": "C1-N2-C4-C5 -168°; C10-C11-C13-C14 -65°; C11-C13-C14-N15 -87°; C13-C14-N15-H39 175°; C10-C11-C16-S17 173°; hydrogen bond N19-H···O22 2.19 Å", "delta_e_ev": 0.115}
{"conformer": "3", "shape": "C1-N2-C4-C5 169°; C10-C11-C13-C14 -158°; C11-C13-C14-N15 -54°; C13-C14-N15-H39 176°; C10-C11-C16-S17 151°; hydrogen bond N15-H···O23 2.09 Å", "delta_e_ev": 0.157}
{"conformer": "4", "shape": "C1-N2-C4-C5 -14°; C10-C11-C13-C14 -70°; C11-C13-C14-N15 69°; C13-C14-N15-H39 57°; C10-C11-C16-S17 43°", "delta_e_ev": 0.222}
{"conformer": "5", "shape": "C1-N2-C4-C5 168°; C10-C11-C13-C14 -80°; C11-C13-C14-N15 52°; C13-C14-N15-H39 170°; C10-C11-C16-S17 46°", "delta_e_ev": 0.268}